Calculated vibrations (gas phase, harmonic):

CN(C)C[C@@](O)(C#N)CCl, C6H11ClN2O

Harmonic vibrations (cm^-1): 37, 79, 101, 119, 174, 207, 222, 240, 261, 346, 369, 391, 408, 434, 477, 590, 638, 677, 744, 809, 867, 896, 964, 1064, 1069, 1077, 1123, 1125, 1137, 1202, 1205, 1279, 1307, 1312, 1327, 1395, 1448, 1451, 1473, 1491, 1496, 1498, 1509, 1514, 1522, 2282, 2977, 2981, 3023, 3089, 3095, 3102, 3103, 3134, 3153, 3173, 3550
Zero-point energy: 108.3 kcal/mol
Entropy at 298.15 K (vibrations below 60 cm^-1 counted as 60): 438.9 J/(mol K)
Rotational constants (GHz): 1.570, 0.749, 0.656

Nc1ncccc1S(=O)(=O)Nc1ccc[nH]1, C9H10N4O2S

Harmonic vibrations (cm^-1): 27, 36, 40, 108, 115, 169, 218, 273, 295, 313, 328, 377, 404, 454, 483, 500, 521, 553, 555, 576, 581, 625, 632, 651, 657, 715, 723, 766, 786, 800, 807, 874, 887, 891, 897, 985, 995, 997, 1040, 1047, 1097, 1111, 1125, 1143, 1165, 1199, 1267, 1272, 1303, 1318, 1351, 1360, 1413, 1449, 1481, 1498, 1500, 1526, 1616, 1620, 1627, 1655, 3179, 3211, 3226, 3249, 3262, 3281, 3546, 3563, 3665, 3670
Zero-point energy: 123.9 kcal/mol
Entropy at 298.15 K (vibrations below 60 cm^-1 counted as 60): 485.0 J/(mol K)
Rotational constants (GHz): 0.695, 0.461, 0.367

CO[C@@H]1[C@@H]2[C@](CO)(C(C)=O)CC[C@@]2(N)[C@@](C)([N+](=O)[O-])C[C@]1(C)NO, C15H27N3O6

Harmonic vibrations (cm^-1): 52, 76, 89, 92, 104, 110, 129, 135, 154, 161, 194, 198, 199, 205, 215, 220, 240, 245, 251, 258, 275, 283, 291, 302, 322, 330, 345, 347, 365, 367, 382, 393, 406, 414, 432, 445, 450, 512, 532, 548, 599, 602, 617, 624, 657, 676, 734, 745, 754, 792, 806, 824, 852, 868, 887, 909, 924, 942, 954, 963, 971, 990, 996, 998, 1020, 1038, 1052, 1062, 1069, 1071, 1095, 1108, 1126, 1138, 1144, 1166, 1171, 1177, 1190, 1196, 1222, 1226, 1234, 1246, 1259, 1294, 1298, 1305, 1312, 1323, 1349, 1358, 1364, 1371, 1374, 1379, 1382, 1388, 1403, 1410, 1414, 1430, 1454, 1471, 1474, 1480, 1484, 1488, 1492, 1499, 1500, 1504, 1510, 1512, 1517, 1525, 1535, 1592, 1671, 1723, 2996, 3023, 3046, 3047, 3052, 3053, 3058, 3059, 3066, 3078, 3101, 3107, 3111, 3112, 3120, 3127, 3134, 3137, 3156, 3162, 3165, 3174, 3457, 3528, 3626, 3753, 3829
Zero-point energy: 273.9 kcal/mol
Entropy at 298.15 K (vibrations below 60 cm^-1 counted as 60): 663.8 J/(mol K)
Rotational constants (GHz): 0.323, 0.257, 0.204

CC/C=N/OC(=O)CS(C)(=O)=O, C6H11NO4S

Harmonic vibrations (cm^-1): 22, 30, 50, 70, 112, 149, 164, 187, 215, 242, 270, 291, 331, 356, 381, 430, 459, 502, 589, 636, 716, 745, 768, 828, 884, 912, 943, 952, 981, 988, 994, 1051, 1109, 1121, 1138, 1192, 1237, 1294, 1308, 1352, 1359, 1386, 1393, 1428, 1443, 1459, 1466, 1476, 1503, 1511, 1695, 1820, 3034, 3058, 3065, 3065, 3094, 3127, 3137, 3140, 3166, 3171, 3186
Zero-point energy: 111.8 kcal/mol
Entropy at 298.15 K (vibrations below 60 cm^-1 counted as 60): 490.6 J/(mol K)
Rotational constants (GHz): 2.168, 0.338, 0.325